## Computed conformers (isolated molecules, atoms numbered as in the SMILES, hydrogens last, ±0.4 kJ/mol)

### Cc1ccc(C/C(CCO)=N/O)cc1

| conformer | shape | energy above the lowest (kJ/mol) |
| --- | --- | --- |
| 1 | C4-C5-C6-C7 64°; C5-C6-C7-C8 68°; C6-C7-C8-C9 -105°; C7-C8-C9-O10 81°; C8-C9-O10-H26 -65° | 0.00 |
| 2 | C4-C5-C6-C7 73°; C5-C6-C7-C8 61°; C6-C7-C8-C9 -99°; C7-C8-C9-O10 -77°; C8-C9-O10-H26 29°; hydrogen bond O10-H···O12 1.94 Å | 0.18 |
| 3 | C4-C5-C6-C7 62°; C5-C6-C7-C8 65°; C6-C7-C8-C9 91°; C7-C8-C9-O10 61°; C8-C9-O10-H26 6°; hydrogen bond O10-H···O12 2.00 Å | 0.21 |
| 4 | C4-C5-C6-C7 64°; C5-C6-C7-C8 66°; C6-C7-C8-C9 92°; C7-C8-C9-O10 70°; C8-C9-O10-H26 -13°; hydrogen bond O10-H···O12 1.98 Å | 0.28 |
| 5 | C4-C5-C6-C7 -115°; C5-C6-C7-C8 66°; C6-C7-C8-C9 96°; C7-C8-C9-O10 -176°; C8-C9-O10-H26 -67° | 4.58 |

### Cc1ccc(C/C(CCO)=N\O)cc1

| conformer | shape | energy above the lowest (kJ/mol) |
| --- | --- | --- |
| 1 | C4-C5-C6-C7 63°; C5-C6-C7-C8 75°; C6-C7-C8-C9 -171°; C7-C8-C9-O10 -65°; C8-C9-O10-H26 63°; hydrogen bond O10-H···N11 2.15 Å | 0.00 |
| 2 | C4-C5-C6-C7 -108°; C5-C6-C7-C8 40°; C6-C7-C8-C9 170°; C7-C8-C9-O10 66°; C8-C9-O10-H26 -64°; hydrogen bond O10-H···N11 2.15 Å | 3.46 |
| 3 | C4-C5-C6-C7 108°; C5-C6-C7-C8 -69°; C6-C7-C8-C9 116°; C7-C8-C9-O10 70°; C8-C9-O10-H26 -45°; hydrogen bond O10-H···N11 2.08 Å | 5.11 |
| 4 | C4-C5-C6-C7 -114°; C5-C6-C7-C8 63°; C6-C7-C8-C9 59°; C7-C8-C9-O10 51°; C8-C9-O10-H26 47° | 9.31 |

### CNC(=O)[C@@H](N)Cl

| conformer | shape | energy above the lowest (kJ/mol) |
| --- | --- | --- |
| 1 | C1-N2-C3-O4 -9°; N2-C3-C5-N6 158°; C3-C5-N6-H13 168° | 0.00 |
| 2 | C1-N2-C3-O4 -1°; N2-C3-C5-N6 20°; C3-C5-N6-H13 -168° | 8.42 |
| 3 | C1-N2-C3-O4 -177°; N2-C3-C5-N6 154°; C3-C5-N6-H13 41° | 10.18 |
| 4 | C1-N2-C3-O4 6°; N2-C3-C5-N6 -27°; C3-C5-N6-H13 -70° | 15.77 |

14
CNC(=O)[C@@H](N)Cl conformer 1, 0.00 kJ/mol
C 1.811 -0.548 -1.416
N 0.804 0.269 -0.767
C -0.155 -0.308 -0.014
O -0.342 -1.508 0.049
C -1.030 0.663 0.773
N -2.240 0.051 1.094
Cl 0.017 1.156 2.238
H 2.335 0.057 -2.150
H 1.321 -1.378 -1.916
H 2.525 -0.951 -0.698
H 1.013 1.235 -0.588
H -1.172 1.611 0.265
H -2.786 0.562 1.768
H -2.102 -0.913 1.363

14
CNC(=O)[C@@H](N)Cl conformer 2, 8.42 kJ/mol
C -0.541 1.202 -1.848
N -0.275 0.651 -0.537
C 0.423 -0.495 -0.400
O 0.858 -1.142 -1.331
C 0.697 -0.876 1.064
N -0.198 -0.239 1.977
Cl 0.702 -2.675 1.198
H 0.330 1.059 -2.482
H -1.391 0.711 -2.321
H -0.751 2.263 -1.751
H -0.570 1.119 0.301
H 1.716 -0.575 1.292
H 0.121 -0.355 2.928
H -1.121 -0.648 1.912

14
CNC(=O)[C@@H](N)Cl conformer 3, 10.18 kJ/mol
C -1.919 0.096 -0.435
N -1.097 0.633 0.632
C 0.232 0.461 0.789
O 0.858 0.903 1.734
C 0.951 -0.342 -0.291
N 2.291 0.042 -0.336
Cl 0.664 -2.122 0.188
H -1.772 -0.977 -0.542
H -1.716 0.586 -1.387
H -2.959 0.273 -0.181
H -1.538 1.131 1.386
H 0.479 -0.286 -1.266
H 2.660 0.172 0.597
H 2.866 -0.570 -0.891

14
CNC(=O)[C@@H](N)Cl conformer 4, 15.77 kJ/mol
C 0.189 -2.234 0.251
N -0.164 -0.836 0.144
C 0.759 0.104 -0.125
O 1.926 -0.115 -0.394
C 0.228 1.537 -0.070
N -1.185 1.605 -0.370
Cl 0.463 2.142 1.595
H 0.995 -2.443 -0.445
H 0.529 -2.486 1.256
H -0.675 -2.844 0.002
H -1.081 -0.509 0.396
H 0.879 2.147 -0.693
H -1.332 1.395 -1.350
H -1.530 2.539 -0.197